Conformers, calculated (gas phase, atoms numbered as in the SMILES, hydrogens last, ±0.004 eV)

**O[C@@H]([C@H]1CCC[C@@H]2CC[C@H]2C1)[C@H]1CCCCCCN1**

| conformer | shape | energy above the lowest (eV) |
| --- | --- | --- |
| 1 | H20-O1-C2-C3 -162°; O1-C2-C3-C4 178°; O1-C2-C12-C13 -72°; hydrogen bond O1-H···N19 2.11 Å | 0.000 |
| 2 | H20-O1-C2-C3 62°; O1-C2-C3-C4 -65°; O1-C2-C12-C13 57° | 0.032 |
| 3 | H20-O1-C2-C3 -92°; O1-C2-C3-C4 -63°; O1-C2-C12-C13 -174°; hydrogen bond O1-H···N19 2.05 Å | 0.065 |
| 4 | H20-O1-C2-C3 -68°; O1-C2-C3-C4 -59°; O1-C2-C12-C13 55° | 0.112 |
| 5 | H20-O1-C2-C3 171°; O1-C2-C3-C4 -62°; O1-C2-C12-C13 59° | 0.167 |

**C#CCC/C(=N/CF)OC**

| conformer | shape | energy above the lowest (eV) |
| --- | --- | --- |
| 1 | C2-C3-C4-C5 -65°; C3-C4-C5-N6 -72°; C5-N6-C7-F8 180°; C4-C5-O9-C10 1° | 0.000 |
| 2 | C2-C3-C4-C5 177°; C3-C4-C5-N6 95°; C5-N6-C7-F8 -178°; C4-C5-O9-C10 -17° | 0.013 |
| 3 | C2-C3-C4-C5 -65°; C3-C4-C5-N6 -70°; C5-N6-C7-F8 71°; C4-C5-O9-C10 -2° | 0.088 |
| 4 | C2-C3-C4-C5 178°; C3-C4-C5-N6 94°; C5-N6-C7-F8 71°; C4-C5-O9-C10 -15° | 0.095 |
| 5 | C2-C3-C4-C5 67°; C3-C4-C5-N6 73°; C5-N6-C7-F8 70°; C4-C5-O9-C10 -2° | 0.099 |

**Nc1ccc([C@@H](NCCO)C(=O)O)cc1**

| conformer | shape | energy above the lowest (eV) |
| --- | --- | --- |
| 1 | H16-N1-C2-C3 -157°; C4-C5-C6-N7 118°; C5-C6-N7-C8 -49°; C6-N7-C8-C9 -76°; N7-C8-C9-O10 -53°; hydrogen bond O10-H···N7 2.19 Å | 0.000 |
| 2 | H16-N1-C2-C3 -26°; C4-C5-C6-N7 104°; C5-C6-N7-C8 -174°; C6-N7-C8-C9 82°; N7-C8-C9-O10 54°; hydrogen bond O10-H···N7 2.21 Å | 0.016 |
| 3 | H16-N1-C2-C3 -156°; C4-C5-C6-N7 126°; C5-C6-N7-C8 -169°; C6-N7-C8-C9 -169°; N7-C8-C9-O10 -57° | 0.127 |
| 4 | H16-N1-C2-C3 -156°; C4-C5-C6-N7 153°; C5-C6-N7-C8 -170°; C6-N7-C8-C9 179°; N7-C8-C9-O10 63° | 0.131 |
| 5 | H16-N1-C2-C3 27°; C4-C5-C6-N7 119°; C5-C6-N7-C8 -69°; C6-N7-C8-C9 97°; N7-C8-C9-O10 52°; hydrogen bond O10-H···N7 2.25 Å | 0.132 |

**O=C(O[C@@H]1CCCCN1B(O)O)[C@H]1C[C@@H]2NCCCCC[C@H]21**

| conformer | shape | energy above the lowest (eV) |
| --- | --- | --- |
| 1 | O1-C2-O3-C4 1°; C2-O3-C4-C5 -85°; C8-N9-B10-O11 -176°; N9-B10-O11-H32 -179°; N9-B10-O12-H33 178°; O3 on C4 axial; B10 on N9 equatorial | 0.000 |
| 2 | O1-C2-O3-C4 8°; C2-O3-C4-C5 -88°; C8-N9-B10-O11 7°; N9-B10-O11-H32 179°; N9-B10-O12-H33 -178°; O3 on C4 axial; B10 on N9 equatorial | 0.016 |
| 3 | O1-C2-O3-C4 7°; C2-O3-C4-C5 -84°; C8-N9-B10-O11 9°; N9-B10-O11-H32 179°; N9-B10-O12-H33 -177°; O3 on C4 axial; B10 on N9 equatorial | 0.016 |
| 4 | O1-C2-O3-C4 174°; C2-O3-C4-C5 -85°; C8-N9-B10-O11 178°; N9-B10-O11-H32 179°; N9-B10-O12-H33 -6°; O3 on C4 axial; B10 on N9 equatorial | 0.241 |

**O=C(O[C@@H]1CCCCN1B(O)O)[C@H]1C[C@H]2NCCCCC[C@@H]12**

| conformer | shape | energy above the lowest (eV) |
| --- | --- | --- |
| 1 | O1-C2-O3-C4 7°; C2-O3-C4-C5 -86°; C8-N9-B10-O11 -171°; N9-B10-O11-H32 -178°; N9-B10-O12-H33 -2°; O3 on C4 axial; B10 on N9 equatorial | 0.000 |
| 2 | O1-C2-O3-C4 8°; C2-O3-C4-C5 -87°; C8-N9-B10-O11 -174°; N9-B10-O11-H32 -179°; N9-B10-O12-H33 -2°; O3 on C4 axial; B10 on N9 equatorial | 0.047 |
| 3 | O1-C2-O3-C4 -176°; C2-O3-C4-C5 -167°; C8-N9-B10-O11 173°; N9-B10-O11-H32 177°; N9-B10-O12-H33 177°; O3 on C4 axial; B10 on N9 equatorial | 0.227 |

**C=C[C@@H](OC/C=C/OC(F)(F)F)C1CCC1**

| conformer | shape | energy above the lowest (eV) |
| --- | --- | --- |
| 1 | C1-C2-C3-O4 123°; C2-C3-O4-C5 -65°; C3-O4-C5-C6 -66°; O4-C5-C6-C7 121°; C6-C7-O8-C9 169° | 0.000 |
| 2 | C1-C2-C3-O4 -14°; C2-C3-O4-C5 -80°; C3-O4-C5-C6 175°; O4-C5-C6-C7 -121°; C6-C7-O8-C9 -164° | 0.042 |
| 3 | C1-C2-C3-O4 120°; C2-C3-O4-C5 -72°; C3-O4-C5-C6 180°; O4-C5-C6-C7 -3°; C6-C7-O8-C9 172° | 0.045 |
| 4 | C1-C2-C3-O4 -15°; C2-C3-O4-C5 -76°; C3-O4-C5-C6 -85°; O4-C5-C6-C7 -4°; C6-C7-O8-C9 179° | 0.048 |
| 5 | C1-C2-C3-O4 -12°; C2-C3-O4-C5 -80°; C3-O4-C5-C6 177°; O4-C5-C6-C7 -120°; C6-C7-O8-C9 165° | 0.053 |